## Calculated bond dissociation enthalpies (gas phase, 298.15 K, some bonds left out, from a machine-learned potential, ±0.02 eV)

### CC(=O)NC(CP(C)C)C(=O)O

{"bond": "N-H", "radicals_formed": "CC(=O)[N]C(CP(C)C)C(=O)O + [H]", "bond_dissociation_enthalpy_ev": 4.797}
{"bond": "C-O", "radicals_formed": "CC(=O)NC([C]=O)CP(C)C + [OH]", "bond_dissociation_enthalpy_ev": 4.784}
{"bond": "C-H", "radicals_formed": "[CH2]P(C)CC(NC(C)=O)C(=O)O + [H]", "bond_dissociation_enthalpy_ev": 4.272}
{"bond": "C-H", "radicals_formed": "[CH2]C(=O)NC(CP(C)C)C(=O)O + [H]", "bond_dissociation_enthalpy_ev": 4.256}
{"bond": "C-N", "radicals_formed": "C[C]=O + CP(C)CC([NH])C(=O)O", "bond_dissociation_enthalpy_ev": 4.247}
{"bond": "C-H", "radicals_formed": "CC(=O)NC([CH]P(C)C)C(=O)O + [H]", "bond_dissociation_enthalpy_ev": 4.180}
{"bond": "C-C", "radicals_formed": "[CH3] + CP(C)CC(N[C]=O)C(=O)O", "bond_dissociation_enthalpy_ev": 3.873}
{"bond": "C-N", "radicals_formed": "CC([NH])=O + CP(C)C[CH]C(=O)O", "bond_dissociation_enthalpy_ev": 3.787}
{"bond": "C-C", "radicals_formed": "CC(=O)N[CH]CP(C)C + O=[C]O", "bond_dissociation_enthalpy_ev": 3.665}
{"bond": "C-H", "radicals_formed": "CC(=O)N[C](CP(C)C)C(=O)O + [H]", "bond_dissociation_enthalpy_ev": 3.591}
{"bond": "C-P", "radicals_formed": "[CH2]C(NC(C)=O)C(=O)O + C[P]C", "bond_dissociation_enthalpy_ev": 3.246}
{"bond": "C-P", "radicals_formed": "C[P]CC(NC(C)=O)C(=O)O + [CH3]", "bond_dissociation_enthalpy_ev": 3.229}
{"bond": "C-C", "radicals_formed": "CC(=O)N[CH]C(=O)O + [CH2]P(C)C", "bond_dissociation_enthalpy_ev": 2.992}

### CS(=O)(=O)c1c[nH]c(C(N)=O)n1

{"bond": "C-H", "radicals_formed": "CS(=O)(=O)c1[c][nH]c(C(N)=O)n1 + [H]", "bond_dissociation_enthalpy_ev": 5.342}
{"bond": "N-H", "radicals_formed": "CS(=O)(=O)c1c[nH]c(C([NH])=O)n1 + [H]", "bond_dissociation_enthalpy_ev": 5.081}
{"bond": "C-C", "radicals_formed": "CS(=O)(=O)c1c[nH][c]n1 + N[C]=O", "bond_dissociation_enthalpy_ev": 4.838}
{"bond": "C-N", "radicals_formed": "CS(=O)(=O)c1c[nH]c([C]=O)n1 + [NH2]", "bond_dissociation_enthalpy_ev": 4.629}
{"bond": "N-H", "radicals_formed": "CS(=O)(=O)C1=C[N]C(C(N)=O)=N1 + [H]", "bond_dissociation_enthalpy_ev": 4.562}
{"bond": "C-H", "radicals_formed": "[CH2]S(=O)(=O)c1c[nH]c(C(N)=O)n1 + [H]", "bond_dissociation_enthalpy_ev": 4.540}
{"bond": "C-S", "radicals_formed": "C[S](=O)=O + NC(=O)c1n[c]c[nH]1", "bond_dissociation_enthalpy_ev": 3.751}
{"bond": "C-S", "radicals_formed": "[CH3] + NC(=O)c1nc([S](=O)=O)c[nH]1", "bond_dissociation_enthalpy_ev": 3.184}

### Oc1cnn(Cn2ccnc2)n1

{"bond": "C-H", "radicals_formed": "Oc1[c]nn(Cn2ccnc2)n1 + [H]", "bond_dissociation_enthalpy_ev": 5.244}
{"bond": "C-H", "radicals_formed": "Oc1cnn(Cn2[c]cnc2)n1 + [H]", "bond_dissociation_enthalpy_ev": 5.240}
{"bond": "C-O", "radicals_formed": "[OH] + [c]1cnn(Cn2ccnc2)n1", "bond_dissociation_enthalpy_ev": 5.129}
{"bond": "C-H", "radicals_formed": "Oc1cnn(Cn2c[c]nc2)n1 + [H]", "bond_dissociation_enthalpy_ev": 5.093}
{"bond": "C-H", "radicals_formed": "Oc1cnn(Cn2[c]ncc2)n1 + [H]", "bond_dissociation_enthalpy_ev": 5.081}
{"bond": "C-H", "radicals_formed": "Oc1cnn([CH]n2ccnc2)n1 + [H]", "bond_dissociation_enthalpy_ev": 4.034}
{"bond": "O-H", "radicals_formed": "[O]c1cnn(Cn2ccnc2)n1 + [H]", "bond_dissociation_enthalpy_ev": 3.852}
{"bond": "C-N", "radicals_formed": "OC1=N[N]N=C1 + [CH2]n1ccnc1", "bond_dissociation_enthalpy_ev": 3.566}
{"bond": "C-N", "radicals_formed": "[CH2]n1ncc(O)n1 + C1=CN=C[N]1", "bond_dissociation_enthalpy_ev": 3.189}

### O=CCCC(=O)CC(=O)O

{"bond": "O-H", "radicals_formed": "[O]C(=O)CC(=O)CCC=O + [H]", "bond_dissociation_enthalpy_ev": 4.795}
{"bond": "C-O", "radicals_formed": "O=[C]CC(=O)CCC=O + [OH]", "bond_dissociation_enthalpy_ev": 4.729}
{"bond": "C-H", "radicals_formed": "O=CC[CH]C(=O)CC(=O)O + [H]", "bond_dissociation_enthalpy_ev": 4.089}
{"bond": "C-H", "radicals_formed": "O=C[CH]CC(=O)CC(=O)O + [H]", "bond_dissociation_enthalpy_ev": 4.024}
{"bond": "C-H", "radicals_formed": "O=CCCC(=O)[CH]C(=O)O + [H]", "bond_dissociation_enthalpy_ev": 3.991}
{"bond": "C-H", "radicals_formed": "O=[C]CCC(=O)CC(=O)O + [H]", "bond_dissociation_enthalpy_ev": 3.931}
{"bond": "C-C", "radicals_formed": "[CH2]CC=O + O=[C]CC(=O)O", "bond_dissociation_enthalpy_ev": 3.775}
{"bond": "C-C", "radicals_formed": "[CH]=O + [CH2]CC(=O)CC(=O)O", "bond_dissociation_enthalpy_ev": 3.736}
{"bond": "C-C", "radicals_formed": "[CH2]C(=O)CCC=O + O=[C]O", "bond_dissociation_enthalpy_ev": 3.729}
{"bond": "C-C", "radicals_formed": "O=[C]CCC=O + [CH2]C(=O)O", "bond_dissociation_enthalpy_ev": 3.475}
{"bond": "C-C", "radicals_formed": "[CH2]C=O + [CH2]C(=O)CC(=O)O", "bond_dissociation_enthalpy_ev": 3.442}

### CC(=O)CC(C(=O)O)C(=O)O

{"bond": "O-H", "radicals_formed": "CC(=O)CC(C([O])=O)C(=O)O + [H]", "bond_dissociation_enthalpy_ev": 4.836}
{"bond": "C-O", "radicals_formed": "CC(=O)CC([C]=O)C(=O)O + [OH]", "bond_dissociation_enthalpy_ev": 4.786}
{"bond": "C-H", "radicals_formed": "[CH2]C(=O)CC(C(=O)O)C(=O)O + [H]", "bond_dissociation_enthalpy_ev": 4.193}
{"bond": "C-H", "radicals_formed": "CC(=O)[CH]C(C(=O)O)C(=O)O + [H]", "bond_dissociation_enthalpy_ev": 4.065}
{"bond": "C-H", "radicals_formed": "CC(=O)C[C](C(=O)O)C(=O)O + [H]", "bond_dissociation_enthalpy_ev": 3.882}
{"bond": "C-C", "radicals_formed": "[CH3] + O=[C]CC(C(=O)O)C(=O)O", "bond_dissociation_enthalpy_ev": 3.808}
{"bond": "C-C", "radicals_formed": "C[C]=O + [CH2]C(C(=O)O)C(=O)O", "bond_dissociation_enthalpy_ev": 3.777}
{"bond": "C-C", "radicals_formed": "CC(=O)C[CH]C(=O)O + O=[C]O", "bond_dissociation_enthalpy_ev": 3.697}
{"bond": "C-C", "radicals_formed": "[CH2]C(C)=O + O=C(O)[CH]C(=O)O", "bond_dissociation_enthalpy_ev": 3.421}